# Calculated conformers (isolated molecules, atoms numbered as in the SMILES, hydrogens last, ±0.4 kJ/mol)

## C=C(C)C(=C=O)CN

conformer	shape	ΔE (kJ/mol)
1	C1-C2-C4-C5 176°; C2-C4-C7-N8 -71°; C4-C7-N8-H16 -64°	0.00
2	C1-C2-C4-C5 179°; C2-C4-C7-N8 -76°; C4-C7-N8-H16 173°	5.47
3	C1-C2-C4-C5 -177°; C2-C4-C7-N8 -70°; C4-C7-N8-H16 -179°	6.09

## CSCCCCC(C)(C)C

conformer	shape	ΔE (kJ/mol)
1	C1-S2-C3-C4 70°; S2-C3-C4-C5 178°; C3-C4-C5-C6 -180°; C4-C5-C6-C7 179°; C5-C6-C7-C8 61°	0.00
2	C1-S2-C3-C4 -67°; S2-C3-C4-C5 -62°; C3-C4-C5-C6 -176°; C4-C5-C6-C7 -180°; C5-C6-C7-C8 -61°	0.01
3	C1-S2-C3-C4 -61°; S2-C3-C4-C5 -54°; C3-C4-C5-C6 -60°; C4-C5-C6-C7 -175°; C5-C6-C7-C8 -60°	0.31
4	C1-S2-C3-C4 179°; S2-C3-C4-C5 66°; C3-C4-C5-C6 176°; C4-C5-C6-C7 -179°; C5-C6-C7-C8 -62°	1.33
5	C1-S2-C3-C4 -72°; S2-C3-C4-C5 177°; C3-C4-C5-C6 65°; C4-C5-C6-C7 174°; C5-C6-C7-C8 179°	2.57

## O=C([SiH3])CCC(=O)C(F)(F)F

conformer	shape	ΔE (kJ/mol)
1	O1-C2-C4-C5 5°; C2-C4-C5-C6 69°; C4-C5-C6-O7 14°; C5-C6-C8-F9 -54°	0.00
2	O1-C2-C4-C5 3°; C2-C4-C5-C6 68°; C4-C5-C6-O7 15°; C5-C6-C8-F9 -175°	0.04
3	O1-C2-C4-C5 2°; C2-C4-C5-C6 67°; C4-C5-C6-O7 18°; C5-C6-C8-F9 -175°	0.08
4	O1-C2-C4-C5 0°; C2-C4-C5-C6 180°; C4-C5-C6-O7 1°; C5-C6-C8-F9 -180°	4.15
5	O1-C2-C4-C5 0°; C2-C4-C5-C6 -179°; C4-C5-C6-O7 0°; C5-C6-C8-F9 -180°	4.27

## O=C(O)c1nc(Cl)nc(Br)c1F

conformer	shape	ΔE (kJ/mol)
1	O1-C2-O3-H13 -180°; O1-C2-C4-N5 180°; hydrogen bond O3-H···N5 1.99 Å	0.00
2	O1-C2-O3-H13 0°; O1-C2-C4-N5 179°	9.58
3	O1-C2-O3-H13 -1°; O1-C2-C4-N5 -39°	11.36
4	O1-C2-O3-H13 180°; O1-C2-C4-N5 1°	27.34

## CP(C)[C@H]1C(=O)OC[C@H]1N

conformer	shape	ΔE (kJ/mol)
1	C1-P2-C4-C5 -31°; C8-C9-N10-H21 77°	0.00
2	C1-P2-C4-C5 73°; C8-C9-N10-H21 180°	1.56
3	C1-P2-C4-C5 178°; C8-C9-N10-H21 62°	3.93
4	C1-P2-C4-C5 77°; C8-C9-N10-H21 -57°	4.01
5	C1-P2-C4-C5 164°; C8-C9-N10-H21 -172°	7.84

## CC(C)/C(=N/O)c1nc(CN)nnc1N(C)[C@H]1CNCOC1

conformer	shape	ΔE (kJ/mol)
1	C1-C2-C4-N5 -123°; C4-N5-O6-H30 174°; C2-C4-C7-N8 48°; N8-C9-C10-N11 -54°; C9-C10-N11-H33 -63°; N15 on C17 equatorial	0.00
2	C1-C2-C4-N5 -117°; C4-N5-O6-H30 -180°; C2-C4-C7-N8 -101°; N8-C9-C10-N11 -52°; C9-C10-N11-H33 58°; N15 on C17 equatorial	2.50
3	C1-C2-C4-N5 136°; C4-N5-O6-H30 179°; C2-C4-C7-N8 -87°; N8-C9-C10-N11 44°; C9-C10-N11-H33 -175°; N15 on C17 equatorial	5.45
4	C1-C2-C4-N5 -10°; C4-N5-O6-H30 179°; C2-C4-C7-N8 102°; N8-C9-C10-N11 -151°; C9-C10-N11-H33 -164°; N15 on C17 equatorial	12.11
5	C1-C2-C4-N5 -94°; C4-N5-O6-H30 179°; C2-C4-C7-N8 -61°; N8-C9-C10-N11 179°; C9-C10-N11-H33 -58°; N15 on C17 equatorial	21.97